# Reaction thermochemistry, computed (gas phase, 298.15 K, ±3 kJ/mol)

reaction: heat of reaction (kJ/mol) | Gibbs energy of reaction (kJ/mol) | log10 K
- CNCOc1ccsn1 + chlorine (ClCl) = ClCNCOc1ccsn1 + hydrogen chloride (Cl): -134.7 | -130.6 | 22.9
- CNCOc1ccsn1 + nitric acid (O[N+](=O)[O-]) = CNCOc1cc([N+](=O)[O-])sn1 + water (O): -97.5 | -91.8 | 16.1
- CNCOc1ccsn1 + chlorine (ClCl) = CNC(Cl)Oc1ccsn1 + hydrogen chloride (Cl): -126.3 | -124.3 | 21.8
- CNCOc1ccsn1 + chlorine (ClCl) = CNCOc1cc(Cl)sn1 + hydrogen chloride (Cl): -106.0 | -103.8 | 18.2
- CN=CC1CC1 + hydrogen ([H][H]) = CN=CC(C)C: -151.4 | -118.7 | 20.8
- CN=CC1CC1 + hydrogen ([H][H]) = CNCC1CC1: -76.4 | -40.0 | 7.0
- CN=CC1CC1 + chlorine (ClCl) = ClCN=CC1CC1 + hydrogen chloride (Cl): -118.6 | -117.0 | 20.5
- CN=CC1CC1 + hydrogen ([H][H]) = CCCC=NC: -144.8 | -113.8 | 19.9
- CC(=O)NCC(C)N + methane (C) = ethane (CC) + CC(=O)NCCN: 25.2 | 20.9 | -3.7
- CC(=O)NCC(C)N + chlorine (ClCl) = CC(=O)NCC(C)(N)Cl + hydrogen chloride (Cl): -154.2 | -150.6 | 26.4
- CC(=O)NCC(C)N + water (O) = acetic acid (CC(=O)O) + CC(N)CN: 27.0 | 22.9 | -4.0
- CC(=O)NCC(C)N + methane (C) = ethane (CC) + CC(N)CNC=O: 36.1 | 35.4 | -6.2
- CS(=O)(=O)c1nccs1 + chlorine (ClCl) = CS(=O)(=O)c1nc(Cl)cs1 + hydrogen chloride (Cl): -111.6 | -109.4 | 19.2
- CS(=O)(=O)c1nccs1 + chlorine (ClCl) = CS(=O)(=O)c1ncc(Cl)s1 + hydrogen chloride (Cl): -98.7 | -97.3 | 17.0
- CS(=O)(=O)c1nccs1 + nitric acid (O[N+](=O)[O-]) = CS(=O)(=O)c1ncc([N+](=O)[O-])s1 + water (O): -89.9 | -84.8 | 14.9
- CS(=O)(=O)c1nccs1 + nitric acid (O[N+](=O)[O-]) = CS(=O)(=O)c1nc([N+](=O)[O-])cs1 + water (O): -105.4 | -99.9 | 17.5
- NCC1CC(F)C(=O)O1 + methane (C) = CC1CC(F)C(=O)O1 + methylamine (CN): 24.4 | 15.3 | -2.7
- NCC1CC(F)C(=O)O1 + chlorine (ClCl) = NC(Cl)C1CC(F)C(=O)O1 + hydrogen chloride (Cl): -136.0 | -133.1 | 23.3
- NCC1CC(F)C(=O)O1 + chlorine (ClCl) = NCC1OC(=O)C(F)C1Cl + hydrogen chloride (Cl): -115.3 | -113.4 | 19.9
- CC(=O)c1ccns1 + methanol (CO) = COC(C)(O)c1ccns1: -33.2 | 22.6 | -4.0
- CC(=O)c1ccns1 + hydrogen cyanide (C#N) = CC(O)(C#N)c1ccns1: -30.0 | 18.5 | -3.2
- CC(=O)c1ccns1 + nitric acid (O[N+](=O)[O-]) = CC(=O)c1sncc1[N+](=O)[O-] + water (O): -89.0 | -83.7 | 14.7
- CC(=O)c1ccns1 + chlorine (ClCl) = CC(=O)c1cc(Cl)ns1 + hydrogen chloride (Cl): -119.1 | -117.3 | 20.5
- C#CC(C)CCOC + chlorine (ClCl) = C#CC(C)CC(Cl)OC + hydrogen chloride (Cl): -146.1 | -142.9 | 25.0
- C#CC(C)CCOC + methane (C) = C#CC(C)CC + dimethyl ether (COC): 25.6 | 18.8 | -3.3
- C#CC(C)CCOC + hydrogen ([H][H]) = C=CC(C)CCOC: -166.8 | -130.1 | 22.8
- C#CC(C)CCOC + chlorine (ClCl) = C#CC(C)C(Cl)COC + hydrogen chloride (Cl): -123.9 | -121.1 | 21.2
- c1cc2c(cn1)SC2 + chlorine (ClCl) = ClC1Sc2cnccc21 + hydrogen chloride (Cl): -109.9 | -108.4 | 19.0
- c1cc2c(cn1)SC2 + nitric acid (O[N+](=O)[O-]) = O=[N+]([O-])c1nccc2c1SC2 + water (O): -124.1 | -118.5 | 20.8
- c1cc2c(cn1)SC2 + chlorine (ClCl) = Clc1nccc2c1SC2 + hydrogen chloride (Cl): -129.0 | -127.1 | 22.3
- c1cc2c(cn1)SC2 + chlorine (ClCl) = Clc1cc2c(cn1)SC2 + hydrogen chloride (Cl): -127.1 | -125.1 | 21.9